Calculated tautomeric equilibria (gas phase, 298.15 K, ±3 kJ/mol)

| tautomer A | tautomer B | ΔH (A to B) (kJ/mol) | ΔG (A to B) (kJ/mol) |
| --- | --- | --- | --- |
| COc1ccc(CSCNC(C)=O)cc1 | COc1ccc(CSCN=C(C)O)cc1 | 53.0 | 54.5 |
| COc1ccc(CSCNC(C)=O)cc1 | C=C(O)NCSCc1ccc(OC)cc1 | 105.7 | 106.7 |
| O=C(CC1CC1)c1cccc(-c2ccccc2)c1 | OC(=CC1CC1)c1cccc(-c2ccccc2)c1 | 35.7 | 36.4 |
| CC(=O)CC=C(O)Cc1ccncc1 | CC(=O)CCC(=O)C=C1C=CNC=C1 | 10.3 | 9.1 |
| CC(=O)CC=C(O)Cc1ccncc1 | CC(=O)CCC(O)=Cc1ccncc1 | -13.3 | -12.8 |
| CC(=O)CC=C(O)Cc1ccncc1 | C=C(O)CCC(=O)C=C1C=CNC=C1 | 50.8 | 53.7 |
| CC(=O)CC=C(O)Cc1ccncc1 | CC(=O)C=CC(O)=CC1C=CNC=C1 | 120.9 | 119.0 |
| COC(=O)CNC(=O)NCOC(C)=O | COC(=O)CN=C(O)NCOC(C)=O | 62.7 | 67.0 |
| COC(=O)CNC(=O)NCOC(C)=O | COC(=O)CNC(O)=NCOC(C)=O | 56.9 | 59.7 |
| COC(=O)CNC(=O)NCOC(C)=O | C=C(O)OCN=C(O)NCC(=O)OC | 177.3 | 182.4 |
| COC(=O)CNC(=O)NCOC(C)=O | COC(O)=CN=C(O)NCOC(C)=O | 160.7 | 161.1 |
| Cc1cc2ccc(S)cc2o1 | Cc1cc2c(o1)CC(=S)C=C2 | 90.2 | 91.8 |
| CC(=O)OCOC(=O)C(O)Cl | C=C(O)OCOC(=O)C(O)Cl | 113.6 | 114.8 |
| CC(=O)OCOC(=O)C(O)Cl | C=C(O)OCOC(O)=C(O)Cl | 220.7 | 224.1 |
| CC(=O)OCOC(=O)C(O)Cl | C=C(O)OCOC(O)C(=O)Cl | 141.5 | 143.5 |
| CC(=O)OCOC(=O)C(O)Cl | CC(=O)OCOC(O)=C(O)Cl | 106.9 | 108.9 |
| O=C(Cc1ccc([N+](=O)[O-])cc1)C(O)CO | O=[N+]([O-])c1ccc(CC(O)=C(O)CO)cc1 | 38.8 | 38.6 |
| O=C(Cc1ccc([N+](=O)[O-])cc1)C(O)CO | O=C(CO)C(O)Cc1ccc([N+](=O)[O-])cc1 | 3.0 | 3.2 |
| O=C(Cc1ccc([N+](=O)[O-])cc1)C(O)CO | O=CC(O)C(O)Cc1ccc([N+](=O)[O-])cc1 | 12.7 | 12.1 |
| CC(=O)C(CF)CC=O | CC(O)=C(CF)CC=O | 50.5 | 49.3 |
| CC(=O)C(CF)CC=O | C=C(O)C(C=CO)CF | 86.6 | 89.9 |
| CC(=O)C(CF)CC=O | C=C(O)C(CF)CC=O | 50.2 | 54.8 |
| CC(=O)C(CF)CC=O | CC(=O)C(C=CO)CF | 25.8 | 29.3 |